**Proton affinity by substituent (calculated, isolated molecules, 298.15 K, from a machine-learned potential, ±0.02 eV)**

substituent,molecule,product,proton affinity (eV)
nitro,O=[N+]([O-])c1cccnc1C1CC1,O=[N+]([O-])c1ccc[nH+]c1C1CC1,9.299
cyano,N#Cc1cccnc1C1CC1,N#Cc1ccc[nH+]c1C1CC1,9.323
hydroxy,Oc1cccnc1C1CC1,Oc1ccc[nH+]c1C1CC1,9.874
H,2-cyclopropylpyridine (c1ccc(C2CC2)nc1),c1ccc(C2CC2)[nH+]c1,9.941
acetamido,CC(=O)Nc1cccnc1C1CC1,CC(=O)Nc1ccc[nH+]c1C1CC1,9.975
ethyl,CCc1cccnc1C1CC1,CCc1ccc[nH+]c1C1CC1,9.990
tert-butyl,CC(C)(C)c1cccnc1C1CC1,CC(C)(C)c1ccc[nH+]c1C1CC1,10.033
amino,Nc1cccnc1C1CC1,Nc1ccc[nH+]c1C1CC1,10.130